Conformers, computed (gas phase, atoms numbered as in the SMILES, hydrogens last, machine-learned potential, ±0.1 kcal/mol)

CC(=O)C1CCNCC1

conformer: shape, energy above the lowest (kcal/mol)
- 1: C1-C2-C4-C5 71°; C2 on C4 equatorial, 0.00
- 2: C1-C2-C4-C5 -174°; C2 on C4 axial, 0.01
- 3: C1-C2-C4-C5 -69°, 5.09
- 4: C1-C2-C4-C5 167°, 5.84
- 5: C1-C2-C4-C5 -174°, 5.85

CC(=O)N1CCC(Cl)CC1

- 1: C1-C2-N4-C5 15°, 0.00
- 2: C1-C2-N4-C5 175°, 0.23
- 3: C1-C2-N4-C5 176°, 4.88
- 4: C1-C2-N4-C5 -175°, 5.17